## Electron affinities of radicals, computed (isolated molecules, 298.15 K, ±0.4 kcal/mol)

radical: anion; electron affinity (kcal/mol)
[C]#CC=CCC#C: [C-]#CC=CCC#C; 74.3
[C]#CCC=CC#C: [C-]#CCC=CC#C; 72.9
[C]#CC=CCC=C: [C-]#CC=CCC=C; 72.1
[C]#CC=CCCl: [C-]#CC=CCCl; 78.2
[C]#CC=COOC: [C-]#CC=COOC; 69.2
[C]#CC=COS(=O)(=O)O: [C-]#CC=COS(=O)(=O)O; 98.9
C#CC=COS([O])(=O)=O: C#CC=COS(=O)(=O)[O-]; 122.5
[C]#CC=CS: [C-]#CC=CS; 72.3
C#CC=C[S]: C#CC=C[S-]; 57.4